Geometry and vibrations, computed (gas phase, Å, at the energy minimum)

**COC(=O)[C@@H]1COC(=O)C1, C6H8O4**

18
C6H8O4
H -0.801 -1.194 -1.660
C -0.371 3.067 0.673
O -0.212 1.671 0.964
H 1.932 -0.747 1.059
O 1.390 -2.340 -0.106
H 0.366 3.384 -0.060
O -0.622 1.247 -1.203
H 1.816 -0.411 -0.685
H -1.763 -1.907 -0.360
C -0.128 -0.575 0.292
H -0.222 3.578 1.616
H -0.442 -0.730 1.322
C 0.194 -2.756 -0.609
H -1.367 3.256 0.283
C -0.368 0.862 -0.091
C -0.766 -1.586 -0.643
C 1.361 -0.935 0.156
O 0.004 -3.883 -0.950

Harmonic vibrations (cm^-1): 9, 75, 117, 156, 178, 209, 271, 311, 367, 501, 530, 612, 692, 736, 776, 847, 891, 932, 969, 1046, 1076, 1086, 1121, 1186, 1188, 1194, 1215, 1235, 1267, 1293, 1330, 1393, 1420, 1475, 1483, 1498, 1508, 1531, 1799, 1861, 3055, 3069, 3075, 3101, 3149, 3154, 3156, 3186
Zero-point energy: 373 kJ/mol
Entropy at 298.15 K (vibrations below 60 cm^-1 counted as 60): 404.8 J/(mol K)
Rotational constants (GHz): 4.068, 0.694, 0.640

**C[C@@H](CS)CC1CC1, C7H14S**

22
C7H14S
H -0.859 1.362 1.588
H -1.782 0.490 -0.657
H -1.787 -1.919 -0.817
H -1.089 -1.403 0.710
H 0.303 1.819 -0.671
C -0.934 -1.413 -0.367
C 0.101 0.969 1.276
H 1.102 2.041 2.951
H 2.219 1.511 1.615
C -0.823 0.016 -0.898
S 0.534 -2.460 -0.594
C 0.277 0.826 -0.213
C -0.649 0.044 -2.410
H 1.324 -0.815 1.770
H 0.197 -0.301 3.107
H 0.326 -0.356 -2.693
H 1.245 0.360 -0.418
C 0.734 -0.026 2.212
H 0.415 -2.639 -1.913
H -0.709 1.065 -2.786
H -1.418 -0.546 -2.910
C 1.274 1.375 2.119

Harmonic vibrations (cm^-1): 66, 81, 151, 166, 197, 221, 268, 322, 326, 390, 460, 522, 684, 768, 784, 807, 841, 850, 888, 945, 960, 982, 996, 1046, 1063, 1081, 1116, 1128, 1142, 1196, 1206, 1227, 1243, 1274, 1299, 1327, 1373, 1382, 1412, 1432, 1468, 1472, 1488, 1503, 1513, 1519, 2710, 2998, 3020, 3030, 3063, 3068, 3104, 3112, 3122, 3138, 3140, 3146, 3225, 3238
Zero-point energy: 513 kJ/mol
Entropy at 298.15 K (vibrations below 60 cm^-1 counted as 60): 403.6 J/(mol K)
Rotational constants (GHz): 2.276, 1.145, 0.870

**COc1cnc(Cl)nc1, C5H5ClN2O**

14
C5H5ClN2O
C 0.997 -0.581 2.099
Cl -2.521 0.733 -3.262
O 1.385 -0.055 0.840
C -0.938 -0.214 0.100
H 1.903 -0.633 2.692
N -0.115 0.818 -2.288
C 0.403 0.099 -0.074
H 0.573 -1.580 1.991
C 0.766 0.622 -1.317
C -1.370 0.480 -2.003
N -1.834 -0.022 -0.877
H 0.275 0.074 2.589
H -1.322 -0.624 1.022
H 1.798 0.884 -1.513

Harmonic vibrations (cm^-1): 76, 124, 208, 251, 329, 369, 395, 430, 504, 522, 636, 664, 779, 847, 924, 968, 1041, 1077, 1183, 1187, 1209, 1232, 1280, 1318, 1410, 1449, 1489, 1509, 1516, 1592, 1632, 3028, 3100, 3171, 3188, 3205
Zero-point energy: 262 kJ/mol
Entropy at 298.15 K (vibrations below 60 cm^-1 counted as 60): 369.0 J/(mol K)
Rotational constants (GHz): 5.149, 0.731, 0.642